Electron affinities of radicals, computed (isolated molecules, 298.15 K, machine-learned potential, ±0.019 eV)

| radical | anion | electron affinity (eV) |
| --- | --- | --- |
| [NH]c1cc(N)[nH]n1 | [NH-]c1cc(N)[nH]n1 | 1.241 |
| [NH]c1cc(N)n[nH]1 | [NH-]c1cc(N)n[nH]1 | 1.541 |
| NC1=CC(N)=N[N]1 | Nc1cc(N)[n-]n1 | 1.865 |
| C#Cc1cccc2ccc(C([NH])=O)cc12 | C#Cc1cccc2ccc(C([NH-])=O)cc12 | 3.169 |
| [C]#Cc1cccc2ccc(C(N)=O)cc12 | [C-]#Cc1cccc2ccc(C(N)=O)cc12 | 3.558 |